## Reaction enthalpies from bond strengths, calculated (gas phase, 298.15 K, bond dissociation enthalpies in kJ/mol, machine-learned potential, ±1.9 kJ/mol)

CP(C)C1(C)CC1 + hydrogen fluoride, F -> fluoromethane, CF + dimethylphosphinocyclopropane, CP(C)C1CC1: ΔH 66 kJ/mol
  broken: C-C in CP(C)C1(C)CC1 380, F-H in hydrogen fluoride, F 570
  formed: C-F in fluoromethane, CF 461, C-H in dimethylphosphinocyclopropane, CP(C)C1CC1 423